# Reaction thermochemistry (calculated, isolated molecules, 298.15 K, ±3 kJ/mol)

| reaction | heat of reaction (kJ/mol) |
| --- | --- |
| CN(C)c1ccnc(N(C)C)c1 + chlorine, ClCl ⇌ CN(C)c1ccnc(N(C)CCl)c1 + hydrogen chloride, Cl | -141 |
| CN(C)c1ccnc(N(C)C)c1 + chlorine, ClCl ⇌ CN(C)c1cc(Cl)nc(N(C)C)c1 + hydrogen chloride, Cl | -135 |
| CN(C)c1ccnc(N(C)C)c1 + chlorine, ClCl ⇌ CN(C)c1ccnc(N(C)C)c1Cl + hydrogen chloride, Cl | -93 |
| CN(C)c1ccnc(N(C)C)c1 + chlorine, ClCl ⇌ CN(C)c1cc(N(C)CCl)ccn1 + hydrogen chloride, Cl | -137 |